# Isomers of C4H9N3 (computed, isolated molecules, 298.15 K, from a machine-learned potential, ±0.17 kcal/mol)

isomer: enthalpy above the lowest of these (kcal/mol)
N/C=C\C=N\CN: 0.0
N/C=C/C=N/CN: 4.2
N/C=C/C=N\CN: 6.6
N/C=C\C=N/CN: 8.1